**Calculated conformers (gas phase, atoms numbered as in the SMILES, hydrogens last, ±0.4 kJ/mol)**

C#Cc1ncc(C(=O)O)c2ccc(F)cc12

conformer: shape | ΔE (kJ/mol)
1: C5-C6-C7-O8 175°; C6-C7-O9-H19 179° | 0.0
2: C5-C6-C7-O8 20°; C6-C7-O9-H19 178° | 7.5
3: C5-C6-C7-O8 -142°; C6-C7-O9-H19 8° | 22.3

C#Cc1ncc(C(=O)c2ncc(OC)c(CO)c2C#C)[nH]1

1: C5-C6-C7-O8 -177°; C6-C7-C9-N10 30°; C11-C12-O13-C14 2°; C12-C15-C16-O17 -60°; C15-C16-O17-H30 64° | 0.0
2: C5-C6-C7-O8 -177°; C6-C7-C9-N10 27°; C11-C12-O13-C14 -1°; C12-C15-C16-O17 61°; C15-C16-O17-H30 -64° | 0.2
3: C5-C6-C7-O8 7°; C6-C7-C9-N10 -21°; C11-C12-O13-C14 -1°; C12-C15-C16-O17 60°; C15-C16-O17-H30 -65°; hydrogen bond N21-H···N10 2.09 Å | 2.2
4: C5-C6-C7-O8 6°; C6-C7-C9-N10 -19°; C11-C12-O13-C14 1°; C12-C15-C16-O17 -62°; C15-C16-O17-H30 65°; hydrogen bond N21-H···N10 2.09 Å | 2.5

C#Cc1ncc([C@@](N)(O)NC(F)F)nn1

1: C5-C6-C7-N8 53°; C6-C7-N8-H18 63°; C6-C7-O9-H20 -2°; C6-C7-N10-C11 -65°; C7-N10-C11-F12 70°; hydrogen bond O9-H···N14 1.95 Å | 0.0
2: C5-C6-C7-N8 -144°; C6-C7-N8-H18 71°; C6-C7-O9-H20 170°; C6-C7-N10-C11 174°; C7-N10-C11-F12 178° | 3.8
3: C5-C6-C7-N8 -132°; C6-C7-N8-H18 -157°; C6-C7-O9-H20 -97°; C6-C7-N10-C11 -75°; C7-N10-C11-F12 66° | 6.4
4: C5-C6-C7-N8 66°; C6-C7-N8-H18 -59°; C6-C7-O9-H20 -2°; C6-C7-N10-C11 175°; C7-N10-C11-F12 137°; hydrogen bond O9-H···N14 1.97 Å | 12.8